**Isomers (computed, gas phase, 298.15 K)**

**C17H18N2O4 (±4 kJ/mol)**

| isomer | relative enthalpy (kJ/mol) |
| --- | --- |
| COC(=O)c1ccc(N)nc1[C@H](C=O)CCc1cccc(O)c1 | 0 |
| O=C(Nc1ccc2cccnc2c1)[C@H]1OC[C@H]2COC[C@@H](O)[C@@H]21 | 48 |
| NC(=O)COc1cccc2c1[C@H](O)C[C@@H]2COc1cccnc1 | 65 |

**C11H14N2O5 (±1.2 kJ/mol)**

| isomer | relative enthalpy (kJ/mol) |
| --- | --- |
| COc1c(O)ccc(CCO)c1C(/C=N/O)=N\O | 0 |
| COc1c(O)ccc(CCO)c1C(/C=N/O)=N/O | 7 |
| COc1c(O)ccc(CCO)c1C(/C=N\O)=N\O | 7 |
| COc1c(O)ccc(CCO)c1C(/C=N\O)=N/O | 27 |

**C5H10FNO (±0.8 kJ/mol)**

| isomer | relative enthalpy (kJ/mol) |
| --- | --- |
| NC[C@H]1CO[C@H](F)C1 | 0 |
| NC[C@H]1CO[C@@H](F)C1 | 1 |

**C7H12O5 (±2 kJ/mol)**

| isomer | relative enthalpy (kJ/mol) |
| --- | --- |
| CC(=O)O[C@H](CO)CCC(=O)O | 0 |
| CC(=O)COCOCOC(C)=O | 137 |